Conformers, calculated (isolated molecules, atoms numbered as in the SMILES, hydrogens last, ±0.4 kJ/mol)

**C=C[C@H](S/C=C/CCl)C(F)(F)F**

| conformer | shape | relative energy (kJ/mol) |
| --- | --- | --- |
| 1 | C1-C2-C3-S4 -114°; C2-C3-S4-C5 67°; C3-S4-C5-C6 145°; C5-C6-C7-Cl8 119°; C2-C3-C9-F10 -177° | 0.0 |
| 2 | C1-C2-C3-S4 -114°; C2-C3-S4-C5 66°; C3-S4-C5-C6 -144°; C5-C6-C7-Cl8 -119°; C2-C3-C9-F10 -179° | 1.5 |
| 3 | C1-C2-C3-S4 -113°; C2-C3-S4-C5 -50°; C3-S4-C5-C6 134°; C5-C6-C7-Cl8 -117°; C2-C3-C9-F10 61° | 1.7 |
| 4 | C1-C2-C3-S4 -122°; C2-C3-S4-C5 155°; C3-S4-C5-C6 -146°; C5-C6-C7-Cl8 112°; C2-C3-C9-F10 57° | 2.4 |
| 5 | C1-C2-C3-S4 -117°; C2-C3-S4-C5 161°; C3-S4-C5-C6 -177°; C5-C6-C7-Cl8 -115°; C2-C3-C9-F10 179° | 2.7 |

**C=C[C@H](S/C=C\CCl)C(F)(F)F**

| conformer | shape | relative energy (kJ/mol) |
| --- | --- | --- |
| 1 | C1-C2-C3-S4 -115°; C2-C3-S4-C5 67°; C3-S4-C5-C6 146°; C5-C6-C7-Cl8 -131°; C2-C3-C9-F10 -178° | 0.0 |
| 2 | C1-C2-C3-S4 -113°; C2-C3-S4-C5 66°; C3-S4-C5-C6 -143°; C5-C6-C7-Cl8 125°; C2-C3-C9-F10 -59° | 1.2 |
| 3 | C1-C2-C3-S4 -113°; C2-C3-S4-C5 -54°; C3-S4-C5-C6 107°; C5-C6-C7-Cl8 -119°; C2-C3-C9-F10 -177° | 1.4 |
| 4 | C1-C2-C3-S4 -116°; C2-C3-S4-C5 162°; C3-S4-C5-C6 152°; C5-C6-C7-Cl8 -131°; C2-C3-C9-F10 58° | 2.0 |
| 5 | C1-C2-C3-S4 -115°; C2-C3-S4-C5 156°; C3-S4-C5-C6 -82°; C5-C6-C7-Cl8 102°; C2-C3-C9-F10 177° | 2.0 |

**C=C[C@H](S/C=C/CCl)S(C)(=O)=O**

| conformer | shape | relative energy (kJ/mol) |
| --- | --- | --- |
| 1 | C1-C2-C3-S4 -1°; C2-C3-S4-C5 158°; C3-S4-C5-C6 -142°; C5-C6-C7-Cl8 -122°; C2-C3-S9-C10 66° | 0.0 |
| 2 | C1-C2-C3-S4 -125°; C2-C3-S4-C5 -51°; C3-S4-C5-C6 141°; C5-C6-C7-Cl8 120°; C2-C3-S9-C10 -179° | 2.6 |
| 3 | C1-C2-C3-S4 -122°; C2-C3-S4-C5 159°; C3-S4-C5-C6 -138°; C5-C6-C7-Cl8 -119°; C2-C3-S9-C10 -66° | 4.7 |
| 4 | C1-C2-C3-S4 -125°; C2-C3-S4-C5 -70°; C3-S4-C5-C6 -154°; C5-C6-C7-Cl8 -120°; C2-C3-S9-C10 169° | 7.0 |

**C=C[C@H](S/C=C/CCl)[S@](C)=O**

| conformer | shape | relative energy (kJ/mol) |
| --- | --- | --- |
| 1 | C1-C2-C3-S4 -126°; C2-C3-S4-C5 163°; C3-S4-C5-C6 -144°; C5-C6-C7-Cl8 -120°; C2-C3-S9-C10 -71° | 0.0 |
| 2 | C1-C2-C3-S4 -118°; C2-C3-S4-C5 -50°; C3-S4-C5-C6 139°; C5-C6-C7-Cl8 120°; C2-C3-S9-C10 -174° | 0.1 |
| 3 | C1-C2-C3-S4 -6°; C2-C3-S4-C5 165°; C3-S4-C5-C6 151°; C5-C6-C7-Cl8 -113°; C2-C3-S9-C10 57° | 0.3 |
| 4 | C1-C2-C3-S4 -118°; C2-C3-S4-C5 -51°; C3-S4-C5-C6 139°; C5-C6-C7-Cl8 -116°; C2-C3-S9-C10 -175° | 1.3 |

**C=C[C@H](S/C=C\CCl)[S@](C)=O**

| conformer | shape | relative energy (kJ/mol) |
| --- | --- | --- |
| 1 | C1-C2-C3-S4 -154°; C2-C3-S4-C5 172°; C3-S4-C5-C6 151°; C5-C6-C7-Cl8 -123°; C2-C3-S9-C10 51° | 0.0 |
| 2 | C1-C2-C3-S4 -124°; C2-C3-S4-C5 162°; C3-S4-C5-C6 -142°; C5-C6-C7-Cl8 127°; C2-C3-S9-C10 -71° | 0.5 |
| 3 | C1-C2-C3-S4 -118°; C2-C3-S4-C5 -50°; C3-S4-C5-C6 140°; C5-C6-C7-Cl8 -128°; C2-C3-S9-C10 -175° | 0.7 |
| 4 | C1-C2-C3-S4 59°; C2-C3-S4-C5 164°; C3-S4-C5-C6 -147°; C5-C6-C7-Cl8 128°; C2-C3-S9-C10 -67° | 1.9 |
| 5 | C1-C2-C3-S4 -1°; C2-C3-S4-C5 78°; C3-S4-C5-C6 -145°; C5-C6-C7-Cl8 119°; C2-C3-S9-C10 63° | 3.1 |

**C=C[C@H](S/C=C\CCl)[S@@](C)=O**

| conformer | shape | relative energy (kJ/mol) |
| --- | --- | --- |
| 1 | C1-C2-C3-S4 -117°; C2-C3-S4-C5 -51°; C3-S4-C5-C6 142°; C5-C6-C7-Cl8 -130°; C2-C3-S9-C10 -59° | 0.0 |
| 2 | C1-C2-C3-S4 2°; C2-C3-S4-C5 159°; C3-S4-C5-C6 -152°; C5-C6-C7-Cl8 -88°; C2-C3-S9-C10 70° | 0.3 |
| 3 | C1-C2-C3-S4 -116°; C2-C3-S4-C5 -53°; C3-S4-C5-C6 147°; C5-C6-C7-Cl8 92°; C2-C3-S9-C10 -60° | 1.2 |
| 4 | C1-C2-C3-S4 -116°; C2-C3-S4-C5 -179°; C3-S4-C5-C6 134°; C5-C6-C7-Cl8 98°; C2-C3-S9-C10 -61° | 5.7 |
| 5 | C1-C2-C3-S4 -121°; C2-C3-S4-C5 171°; C3-S4-C5-C6 -148°; C5-C6-C7-Cl8 130°; C2-C3-S9-C10 -70° | 6.0 |